**Interaction energies, calculated (isolated molecules, molecules kept rigid in the shapes that they have in contact, zero with the same shapes far apart, machine-learned potential, ±0.004 eV)**

**NC(N)=O and C#N, O···H**

{"distance_angstrom": 1.56, "energy_ev": -0.143}
{"distance_angstrom": 1.76, "energy_ev": -0.292}
{"distance_angstrom": 1.96, "energy_ev": -0.325}
{"distance_angstrom": 2.16, "energy_ev": -0.307}
{"distance_angstrom": 2.36, "energy_ev": -0.272}
{"distance_angstrom": 2.66, "energy_ev": -0.216}
{"distance_angstrom": 2.96, "energy_ev": -0.169}
{"distance_angstrom": 3.46, "energy_ev": -0.114}
{"distance_angstrom": 3.96, "energy_ev": -0.080}
{"distance_angstrom": 4.96, "energy_ev": -0.044}
{"distance_angstrom": 5.96, "energy_ev": -0.027}
{"distance_angstrom": 7.96, "energy_ev": -0.013}

**[C-]#[N+]CC#CC and Nc1ccccc1, C···N**

{"distance_angstrom": 2.89, "energy_ev": -0.116}
{"distance_angstrom": 3.09, "energy_ev": -0.201}
{"distance_angstrom": 3.29, "energy_ev": -0.220}
{"distance_angstrom": 3.49, "energy_ev": -0.209}
{"distance_angstrom": 3.69, "energy_ev": -0.185}
{"distance_angstrom": 3.99, "energy_ev": -0.143}
{"distance_angstrom": 4.29, "energy_ev": -0.106}
{"distance_angstrom": 4.79, "energy_ev": -0.062}
{"distance_angstrom": 5.29, "energy_ev": -0.036}
{"distance_angstrom": 6.29, "energy_ev": -0.012}
{"distance_angstrom": 7.29, "energy_ev": -0.005}
{"distance_angstrom": 9.29, "energy_ev": 0.000}

**O/C=C/[SiH3] and CNC(C)=O, H···O**

{"distance_angstrom": 1.34, "energy_ev": -0.154}
{"distance_angstrom": 1.54, "energy_ev": -0.433}
{"distance_angstrom": 1.74, "energy_ev": -0.492}
{"distance_angstrom": 1.94, "energy_ev": -0.462}
{"distance_angstrom": 2.14, "energy_ev": -0.403}
{"distance_angstrom": 2.44, "energy_ev": -0.310}
{"distance_angstrom": 2.74, "energy_ev": -0.233}
{"distance_angstrom": 3.24, "energy_ev": -0.146}
{"distance_angstrom": 3.74, "energy_ev": -0.095}
{"distance_angstrom": 4.74, "energy_ev": -0.045}
{"distance_angstrom": 5.74, "energy_ev": -0.024}
{"distance_angstrom": 7.74, "energy_ev": -0.010}